# Electron affinities of radicals, calculated (isolated molecules, 298.15 K, from a machine-learned potential, ±0.02 eV)

radical,anion,electron affinity (eV)
C=C(N)C=C[O],C=C(N)C=C[O-],1.920
COOC[CH]C(C)=O,COOC[CH-]C(C)=O,2.041
[CH2]C(=O)CCOOC,[CH2-]C(=O)CCOOC,2.036
[O]OC=CCl,[O-]OC=CCl,2.168
COCCC[CH]C#N,COCCC[CH-]C#N,1.471
[C]#Cc1coc(C#N)n1,[C-]#Cc1coc(C#N)n1,3.759
CSC[N]S(C)(=O)=O,CSC[N-]S(C)(=O)=O,3.179
[CH2]S(=O)(=O)NCSC,[CH2-]S(=O)(=O)NCSC,2.354
C[C](O)C(=O)OCCl,C[C-](O)C(=O)OCCl,1.582
CC([O])C(=O)OCCl,CC([O-])C(=O)OCCl,2.796